Calculated conformers of C#C[C@H]1C=C[C@@H](CN)C=C1 (gas phase, atoms numbered as in the SMILES, hydrogens last, ±0.1 kcal/mol)

conformer: shape, energy above the lowest (kcal/mol)
1: C5-C6-C7-N8 62°; C6-C7-N8-H18 -58°, 0.00
2: C5-C6-C7-N8 -61°; C6-C7-N8-H18 77°, 1.66
3: C5-C6-C7-N8 -171°; C6-C7-N8-H18 74°, 1.74
4: C5-C6-C7-N8 -62°; C6-C7-N8-H18 64°, 1.86
5: C5-C6-C7-N8 58°; C6-C7-N8-H18 55°, 2.01